Computed electron affinities of radicals (isolated molecules, 298.15 K, ±0.4 kcal/mol)

| radical | anion | electron affinity (kcal/mol) |
| --- | --- | --- |
| C[C](CF)C(N)=O | C[C-](CF)C(N)=O | 43.3 |
| CC(CF)C([NH])=O | CC(CF)C([NH-])=O | 71.7 |